Electron affinities of radicals (computed, gas phase, 298.15 K, machine-learned potential, ±0.02 eV)

| radical | anion | electron affinity (eV) |
| --- | --- | --- |
| CC(C)O[N]C1CCC1 | CC(C)O[N-]C1CCC1 | 0.546 |